Dissociation curves (computed, gas phase, molecules kept rigid in the shapes that they have in contact, zero with the same shapes far apart, ±0.004 eV):

OCCCP and S (hydrogen sulfide), O···S

{"distance_angstrom": 3.12, "energy_ev": -0.088}
{"distance_angstrom": 3.32, "energy_ev": -0.158}
{"distance_angstrom": 3.52, "energy_ev": -0.174}
{"distance_angstrom": 3.72, "energy_ev": -0.165}
{"distance_angstrom": 3.92, "energy_ev": -0.147}
{"distance_angstrom": 4.22, "energy_ev": -0.115}
{"distance_angstrom": 4.52, "energy_ev": -0.088}
{"distance_angstrom": 5.02, "energy_ev": -0.056}
{"distance_angstrom": 5.52, "energy_ev": -0.035}
{"distance_angstrom": 6.52, "energy_ev": -0.015}
{"distance_angstrom": 7.52, "energy_ev": -0.007}
{"distance_angstrom": 9.52, "energy_ev": -0.002}

CC#C[C@@H](C)O and CNC(C)=O (N-methylacetamide), H···O

{"distance_angstrom": 1.49, "energy_ev": -0.117}
{"distance_angstrom": 1.69, "energy_ev": -0.326}
{"distance_angstrom": 1.89, "energy_ev": -0.370}
{"distance_angstrom": 2.09, "energy_ev": -0.346}
{"distance_angstrom": 2.29, "energy_ev": -0.299}
{"distance_angstrom": 2.59, "energy_ev": -0.223}
{"distance_angstrom": 2.89, "energy_ev": -0.161}
{"distance_angstrom": 3.39, "energy_ev": -0.092}
{"distance_angstrom": 3.89, "energy_ev": -0.053}
{"distance_angstrom": 4.89, "energy_ev": -0.021}
{"distance_angstrom": 5.89, "energy_ev": -0.010}
{"distance_angstrom": 7.89, "energy_ev": -0.004}